# Calculated effects of one substituent (isolated molecules, 298.15 K, ±2 kJ/mol)

## Bond dissociation enthalpy

substituent: molecule, product, bond dissociation enthalpy (kJ/mol)
- phenyl: CCC1CC(=O)N(c2ccccc2)C1, CCC1[CH]N(c2ccccc2)C(=O)C1 + [H], 391
- tert-butyl: CCC1CC(=O)N(C(C)(C)C)C1, CCC1[CH]N(C(C)(C)C)C(=O)C1 + [H], 385
- methylsulfonyl: CCC1CC(=O)N(S(C)(=O)=O)C1, CCC1[CH]N(S(C)(=O)=O)C(=O)C1 + [H], 401
- nitro: CCC1CC(=O)N([N+](=O)[O-])C1, CCC1[CH]N([N+](=O)[O-])C(=O)C1 + [H], 400
- dimethylamino: CCC1CC(=O)N(N(C)C)C1, CCC1[CH]N(N(C)C)C(=O)C1 + [H], 393
- carbamoyl: CCC1CC(=O)N(C(N)=O)C1, CCC1[CH]N(C(N)=O)C(=O)C1 + [H], 399
- fluoro: CCC1CC(=O)N(F)C1, CCC1[CH]N(F)C(=O)C1 + [H], 401
- vinyl: C=CN1CC(CC)CC1=O, C=CN1[CH]C(CC)CC1=O + [H], 393

substituent: molecule, product, bond dissociation enthalpy (kJ/mol)
- dimethylamino: CN(C)CNC(=O)c1cccc(C2CC2)c1, CN(C)[CH]NC(=O)c1cccc(C2CC2)c1 + [H], 383
- methylsulfonyl: CS(=O)(=O)CNC(=O)c1cccc(C2CC2)c1, CS(=O)(=O)[CH]NC(=O)c1cccc(C2CC2)c1 + [H], 389
- cyano: N#CCNC(=O)c1cccc(C2CC2)c1, N#C[CH]NC(=O)c1cccc(C2CC2)c1 + [H], 351
- isopropyl: CC(C)CNC(=O)c1cccc(C2CC2)c1, CC(C)[CH]NC(=O)c1cccc(C2CC2)c1 + [H], 392
- formyl: O=CCNC(=O)c1cccc(C2CC2)c1, O=C[CH]NC(=O)c1cccc(C2CC2)c1 + [H], 332
- trifluoromethyl: O=C(NCC(F)(F)F)c1cccc(C2CC2)c1, O=C(N[CH]C(F)(F)F)c1cccc(C2CC2)c1 + [H], 394
- methoxycarbonyl: COC(=O)CNC(=O)c1cccc(C2CC2)c1, COC(=O)[CH]NC(=O)c1cccc(C2CC2)c1 + [H], 350
- aminomethyl: NCCNC(=O)c1cccc(C2CC2)c1, NC[CH]NC(=O)c1cccc(C2CC2)c1 + [H], 386

## Deprotonation enthalpy

substituent: molecule, product, deprotonation enthalpy (kJ/mol)
- allyl: C=CCCCS(C)(=O)=O, C=CCC[CH-]S(C)(=O)=O, 1541
- benzyl: CS(=O)(=O)CCCc1ccccc1, CS(=O)(=O)[CH-]CCc1ccccc1, 1532
- 4-aminophenyl: CS(=O)(=O)CCc1ccc(N)cc1, CS(=O)(=O)[CH-]Cc1ccc(N)cc1, 1541
- carboxymethyl: CS(=O)(=O)CCCC(=O)O, CS(=O)(=O)[CH-]CCC(=O)O, 1490
- H: CCS(C)(=O)=O, C[CH-]S(C)(=O)=O, 1551
- methoxy: COCCS(C)(=O)=O, COC[CH-]S(C)(=O)=O, 1515
- formyl: CS(=O)(=O)CCC=O, CS(=O)(=O)[CH-]CC=O, 1503
- phenyl: CS(=O)(=O)CCc1ccccc1, CS(=O)(=O)[CH-]Cc1ccccc1, 1529